# Reaction thermochemistry, computed (isolated molecules, 298.15 K, machine-learned potential, ±0.7 kcal/mol)

| reaction | type | reaction enthalpy (kcal/mol) | Gibbs energy of reaction (kcal/mol) |
| --- | --- | --- | --- |
| CS(=O)(=O)c1cccc(C(O)Cl)c1 + hydrogen chloride, Cl ⇌ CS(=O)(=O)c1cccc(CO)c1 + chlorine, ClCl | reverse of the chlorination of a saturated carbon | 32.7 | 31.8 |
| NC(Cl)SCCF + hydrogen chloride, Cl ⇌ NCSCCF + chlorine, ClCl | reverse of the chlorination of a saturated carbon | 31.5 | 30.9 |
| CN(C)COC(=O)CCO ⇌ CN(C)COC(=O)CC=O + hydrogen, [H][H] | reverse of the hydrogenation of the C=O bond | 21.3 | 11.7 |
| Clc1ccc(-c2ncc[nH]2)cc1 + hydrogen chloride, Cl ⇌ c1ccc(-c2ncc[nH]2)cc1 + chlorine, ClCl | reverse of the chlorination of the aromatic ring | 29.3 | 28.9 |
| hydrogen cyanide, C#N + C=Cc1nc(C)cs1 ⇌ C=Cc1nc(C#N)cs1 + methane, C | reverse of the exchange of groups with methane | -4.5 | -3.8 |
| CNC(=O)N(C#N)c1ccc(C(F)(F)F)cc1 + water, O ⇌ N#CN(C(=O)O)c1ccc(C(F)(F)F)cc1 + methylamine, CN | reverse of the condensation of the acid with methylamine | 10.1 | 9.7 |
| NC(=O)c1ccc(CC(F)c2ccncc2)cc1 ⇌ N#Cc1ccc(CC(F)c2ccncc2)cc1 + water, O | reverse of the addition of water to the C≡N bond | 17.7 | 6.2 |
| CC(C)C1CCCC(Cl)C1C(C)C + hydrogen chloride, Cl ⇌ CC(C)C1CCCCC1C(C)C + chlorine, ClCl | reverse of the chlorination of a saturated carbon | 29.3 | 28.7 |